**Calculated isomers (gas phase, 298.15 K)**

**C11H10N2O2 (±0.011 eV)**

isomer: relative enthalpy (eV)
N#Cc1ccc([C@@H](O)/C=C\C(N)=O)cc1: 0.000
N#Cc1ccc([C@@H](O)/C=C/C(N)=O)cc1: 0.056

**C10H14F3NO (±0.03 eV)**

FC(F)(F)[C@@H]1C[C@H]2CC[C@@H]3OCC[C@]23N1: 0.000
CCOc1c[nH]c(C(F)(F)F)c1C(C)C: 0.435
C=C[C@@H](C[C@H](C=C)C(F)(F)F)NC(C)=O: 0.498
C#C[C@@H]1CN[C@](OC(F)(F)F)(C(C)C)C1: 1.550
C=C[C@@H](N/C=C\OC(F)(F)F)C1CCC1: 2.116

**C11H14ClN (±0.01 eV)**

CN(C)[C@@H]1C[C@@H]1c1ccc(Cl)cc1: 0.000
CN(C)[C@@H]1C[C@H]1c1ccc(Cl)cc1: 0.008

**C2H7N3O2 (±0.014 eV)**

NN[C@@H](N)C(=O)O: 0.000
NCNC(=O)NO: 0.510
NCNC[N+](=O)[O-]: 2.427